## Computed isomers (isolated molecules, 298.15 K)

### C7H10BN (±0.018 eV)

isomer	relative enthalpy (eV)
NBCc1ccccc1	0.000
CBc1ccc(N)cc1	1.233
BCc1ccc(N)cc1	1.934

### C6H9FO2 (±0.008 eV)

isomer	relative enthalpy (eV)
C=C[C@H](CO)O/C=C\F	0.000
C=C[C@H](CO)O/C=C/F	0.049

### C7H10O6S (±0.03 eV)

isomer	relative enthalpy (eV)
CS(=O)(=O)[C@H]1COC(=O)[C@@H]1CC(=O)O	0.000
CS(=O)(=O)[C@H]1C(=O)OC[C@@H]1CC(=O)O	0.036
CC(=O)O[C@H]1COC(=O)[C@@H]1S(C)(=O)=O	0.420
COC(=O)[C@H]1COC(=O)[C@@H]1S(C)(=O)=O	0.565
C=C[C@H](OC(=O)CC(=O)O)S(C)(=O)=O	0.915

### C7H12N2O (±0.02 eV)

isomer	relative enthalpy (eV)
NC(=O)[C@H]1C=CCC[C@@H]1N	0.000
CC(=O)N[C@H]1CCC=C1N	0.054
CC(=O)NC1=CCC[C@H]1N	0.145
NC[C@H]1CCC=C1C(N)=O	0.158
C=C(C)[C@H]1N[C@@H]1NC(C)=O	1.365
CN(C)C1=C[C@H](C(N)=O)C1	1.400
NC(=O)[C@H]1N[C@@H]1C1CCC1	1.485
C=CC[C@H]1N[C@H]1NC(C)=O	1.512
CC(=O)N[C@H]1[C@@H]2[C@@H](CN)[C@H]12	2.279
CO[C@H]1CCC[C@H]1C=[N+]=[N-]	2.570
CC(=O)NC1=C[C@H]1N(C)C	2.721
CC(=O)N[N@]1C[C@H]1C1CC1	2.853

### C12H13BrN6O4 (±0.014 eV)

isomer	relative enthalpy (eV)
CCOCN(c1cnon1)[C@H]1C[C@@](Br)(C(=O)O)c2ncnnc21	0.000
CCOCN(c1cnon1)[C@H]1C[C@](Br)(C(=O)O)c2ncnnc21	0.073

### C3H3NO4 (±0.016 eV)

isomer	relative enthalpy (eV)
O=C(O)/C=C/[N+](=O)[O-]	0.000
O=CCC(=O)[N+](=O)[O-]	0.516
CC(=O)C(=O)[N+](=O)[O-]	0.543
O=C([C@H]1CO1)[N+](=O)[O-]	1.594
O=C/C=C/O[N+](=O)[O-]	2.002

### C10H16O (±0.009 eV)

isomer	relative enthalpy (eV)
C=C[C@H]1CC[C@]1(C=C)CCO	0.000
C=C[C@H]1CC[C@@]1(C=C)CCO	0.009

### C5H8N2O3 (±0.009 eV)

isomer	relative enthalpy (eV)
NC(=O)C/C=C/C[N+](=O)[O-]	0.000
NC(=O)C/C=C\C[N+](=O)[O-]	0.021